Heats of reaction (calculated, isolated molecules, 298.15 K, from a machine-learned potential, ±3 kJ/mol)

| reaction | reaction enthalpy (kJ/mol) | ΔG (kJ/mol) |
| --- | --- | --- |
| COC(=O)CC(C)F + chlorine, ClCl -> COC(=O)C(Cl)C(C)F + hydrogen chloride, Cl | -104 | -101 |
| N#CCc1ccon1 + chlorine, ClCl -> N#CCc1cc(Cl)on1 + hydrogen chloride, Cl | -107 | -105 |
| O=C1CC(O)CN1O -> O=C1CC(=O)N(O)C1 + hydrogen, [H][H] | 68 | 29 |
| Brc1cccc(CCc2ccccc2)c1 + nitric acid, O[N+](=O)[O-] -> O=[N+]([O-])c1c(Br)cccc1CCc1ccccc1 + water, O | -101 | -96 |